Distorted molecules, calculated positions (bohr), displacements from the relaxed shape (bohr), forces (hartree/bohr, ±0.00018) and work on the way back, half of force times distance (hartree). Atoms in the order of the SMILES, hydrogens last

**CC(=O)N[C@@H]1CC[C@H]1CF**

atom x y z dx dy dz Fx Fy Fz work
C1 6.144 0.574 -1.803 -0.045 -0.032 -0.045 0.0193 0.0390 0.0548 0.0023
C2 3.840 0.595 -0.124 -0.006 0.004 0.011 0.0139 -0.0257 -0.0414 0.0003
O3 3.660 1.805 1.751 0.001 -0.062 -0.024 -0.0022 0.0341 0.0456 0.0016
N4 2.018 -1.008 -0.865 0.057 -0.029 0.033 -0.0372 -0.0156 -0.0128 0.0010
C5 -0.409 -1.144 0.438 -0.043 0.010 -0.054 0.0347 0.0020 0.0254 0.0014
C6 -2.247 -3.217 -0.300 -0.003 0.014 -0.044 0.0071 -0.0099 0.0304 0.0007
C7 -4.362 -1.348 0.398 0.029 0.018 -0.019 -0.0269 -0.0138 0.0023 0.0005
C8 -2.498 0.798 0.094 -0.014 -0.016 0.026 -0.0050 0.0234 -0.0404 0.0007
C9 -2.609 3.038 1.832 -0.037 0.003 0.008 0.0171 0.0012 -0.0057 0.0003
F10 -4.771 4.446 1.471 0.034 0.071 0.041 -0.0074 0.0002 -0.0036 0.0002
H11 7.615 -0.452 -0.770 -0.049 -0.004 0.013 -0.0010 0.0025 -0.0032 0.0000
H12 6.790 2.566 -2.003 -0.040 0.022 -0.033 -0.0036 -0.0159 -0.0012 0.0001
H13 5.849 -0.264 -3.509 -0.039 -0.032 0.102 -0.0081 -0.0219 -0.0491 0.0020
H14 2.079 -1.887 -2.555 -0.020 -0.030 0.019 0.0052 0.0047 0.0019 0.0001
H15 0.110 -1.200 2.457 0.023 0.045 -0.042 -0.0071 -0.0029 -0.0048 0.0000
H16 -2.062 -5.045 0.706 0.072 -0.018 -0.031 -0.0038 0.0112 -0.0072 0.0001
H17 -2.087 -3.483 -2.265 0.101 0.085 0.023 -0.0043 -0.0068 -0.0273 0.0008
H18 -6.076 -1.367 -0.782 -0.009 0.001 -0.015 0.0080 0.0019 0.0048 0.0001
H19 -4.954 -1.555 2.377 0.000 -0.011 -0.012 0.0028 -0.0006 -0.0044 0.0000
H20 -2.516 1.429 -1.972 -0.052 -0.014 -0.076 0.0006 -0.0047 0.0259 0.0010
H21 -0.981 4.269 1.448 0.012 -0.049 -0.066 -0.0043 -0.0030 0.0061 0.0002
H22 -2.605 2.401 3.781 -0.046 -0.018 -0.010 0.0022 0.0007 0.0042 0.0001

Sum of the work: 0.0136 hartree. Energy above the relaxed shape: 0.0135 hartree

**CC(=O)Oc1cc(=O)c2ccccc2o1**

atom x y z dx dy dz Fx Fy Fz work
C1 -2.039 7.068 -4.352 0.121 -0.013 -0.212 -0.1244 -0.0154 0.0081 0.0083
C2 -1.581 4.310 -3.929 -0.172 -0.115 -0.372 0.1203 0.2658 0.1541 0.0543
O3 -2.017 2.457 -4.613 -0.034 -0.093 0.056 -0.0932 -0.2566 -0.1322 -0.0098
O4 0.090 4.511 -1.812 -0.057 0.123 -0.360 0.0053 -0.0631 0.0364 0.0106
C5 0.820 1.881 -0.764 -0.049 -0.174 -0.121 -0.0142 0.1256 -0.0497 0.0076
C6 3.198 1.437 -1.099 -0.035 0.253 -0.195 0.0073 -0.1201 0.0717 0.0223
C7 3.919 -1.168 0.213 0.003 0.105 0.087 0.0649 0.0366 -0.0636 0.0007
O8 6.035 -2.132 -0.023 0.002 0.040 0.006 -0.0112 0.0145 0.0059 -0.0003
C9 1.957 -2.528 1.292 0.156 0.069 -0.085 -0.0579 -0.0844 0.0617 0.0101
C10 2.072 -5.146 2.442 -0.055 -0.151 -0.003 0.0394 0.0606 -0.0223 0.0056
C11 0.054 -6.256 3.677 -0.075 -0.048 0.072 0.0465 -0.0104 -0.0366 0.0028
C12 -2.285 -5.137 3.445 -0.042 -0.098 -0.265 -0.0416 0.0309 0.0389 0.0058
C13 -2.639 -2.630 2.586 -0.030 0.042 -0.080 0.0395 -0.0564 -0.0054 0.0016
C14 -0.382 -1.539 1.503 0.189 -0.062 -0.006 -0.0718 0.0212 0.0023 0.0074
O15 -0.930 0.777 0.486 0.108 -0.100 -0.038 -0.0241 0.0004 0.0091 0.0015
H16 -3.215 7.194 -6.048 0.083 0.092 -0.206 -0.0056 0.0048 0.0038 0.0004
H17 -0.708 8.380 -4.592 -0.229 0.142 -0.210 0.0723 0.0324 -0.0063 0.0053
H18 -3.206 7.955 -2.615 0.022 0.109 -0.056 0.0218 -0.0292 -0.0396 0.0002
H19 4.525 2.341 -2.113 -0.097 0.033 -0.236 0.0367 0.0341 -0.0316 -0.0025
H20 4.076 -5.712 2.238 0.093 0.127 -0.086 -0.0180 -0.0150 0.0104 0.0022
H21 0.427 -8.170 4.311 0.039 -0.113 -0.118 -0.0105 0.0037 0.0072 0.0008
H22 -3.853 -6.001 4.550 -0.046 -0.011 -0.063 0.0085 0.0040 -0.0188 -0.0004
H23 -4.591 -2.021 2.507 -0.169 -0.285 -0.213 0.0101 0.0160 -0.0035 0.0028

Sum of the work: 0.1374 hartree. Energy above the relaxed shape: 0.1442 hartree

**N#CCNC(=O)COO**

atom x y z dx dy dz Fx Fy Fz work
N1 1.823 0.001 -7.244 0.203 0.036 -0.004 0.0368 -0.0011 0.2159 -0.0033
C2 2.221 0.124 -4.668 0.148 -0.250 0.475 -0.0844 -0.1515 -0.6664 0.1456
C3 2.366 0.961 -2.687 -0.295 0.124 -0.219 0.1027 0.1031 0.4725 0.0605
N4 0.696 -0.130 -0.694 0.000 -0.050 0.130 0.0575 0.0505 -0.0453 0.0042
C5 -0.475 1.587 0.695 0.126 0.057 0.011 -0.0568 -0.5650 -0.0406 0.0199
O6 -0.345 3.487 0.851 -0.086 -0.312 0.091 0.0732 0.6292 0.0323 0.0998
C7 -2.397 0.413 2.118 0.240 0.104 -0.179 -0.1976 -0.0557 0.1008 0.0356
O8 -3.005 -2.231 2.503 -0.405 0.130 0.221 0.0753 0.0000 -0.0137 0.0168
O9 -0.314 -2.925 3.543 0.073 0.174 -0.200 -0.0664 -0.0686 0.0877 0.0172
H10 2.818 2.896 -2.120 -0.001 0.033 0.028 -0.0129 0.0052 -0.0121 0.0001
H11 4.495 0.056 -2.013 0.024 0.098 0.021 -0.0344 0.0196 -0.0104 -0.0004
H12 0.008 -1.798 -0.686 -0.305 0.138 0.022 -0.0130 -0.0525 -0.0090 0.0017
H13 -2.616 1.048 4.208 -0.119 -0.003 -0.002 0.0140 0.0102 -0.0416 0.0008
H14 -4.644 0.514 1.275 -0.175 -0.294 -0.225 0.0600 0.0283 0.0100 0.0105
H15 -1.156 -4.021 5.328 0.046 -0.002 0.241 0.0460 0.0484 -0.0803 0.0087

Sum of the work: 0.4177 hartree. Energy above the relaxed shape: 0.4043 hartree

**C=C[C@@H](CC(C)=O)C[C@H](C=C)OC(F)(F)F**

atom x y z dx dy dz Fx Fy Fz work
C1 -1.859 2.496 4.568 0.079 0.002 0.017 -0.0252 0.0187 0.0060 0.0009
C2 0.004 1.288 3.445 0.042 -0.009 0.033 -0.0156 0.0151 -0.0438 0.0011
C3 0.444 1.427 0.584 -0.041 -0.035 -0.040 0.0316 0.0115 0.0333 0.0015
C4 2.974 2.804 0.056 -0.007 -0.018 -0.032 -0.0115 0.0111 0.0227 0.0004
C5 5.303 1.548 1.082 -0.056 -0.040 -0.013 0.0251 0.0740 -0.0374 0.0019
C6 7.768 3.048 0.614 -0.010 0.026 -0.018 -0.0151 -0.0026 0.0081 0.0000
O7 5.357 -0.362 2.175 0.009 0.051 -0.035 -0.0047 -0.0700 0.0386 0.0025
C8 0.397 -1.148 -0.602 -0.008 0.001 0.025 -0.0060 -0.0043 -0.0216 0.0002
C9 -2.294 -2.214 -0.759 -0.048 0.025 0.032 0.0129 -0.0211 -0.0056 0.0007
C10 -2.222 -5.016 -1.544 -0.031 -0.057 0.023 -0.0014 0.0207 0.0014 0.0006
C11 -3.133 -5.951 -3.692 -0.006 -0.062 0.012 -0.0116 0.0534 -0.0036 0.0016
O12 -3.658 -0.702 -2.605 -0.053 0.037 0.029 0.0461 -0.0181 -0.0038 0.0016
C13 -5.944 -0.149 -2.042 0.029 -0.038 -0.002 -0.0482 0.0359 -0.0020 0.0014
F14 -6.979 1.108 -4.019 0.007 0.037 -0.021 0.0046 -0.0114 0.0080 0.0003
F15 -6.153 1.439 -0.059 -0.060 -0.010 -0.015 0.0036 0.0013 0.0046 0.0001
F16 -7.409 -2.092 -1.476 0.012 0.007 -0.003 -0.0050 -0.0109 -0.0017 0.0001
H17 -3.205 3.750 3.571 0.043 0.093 0.076 0.0110 -0.0112 0.0037 0.0001
H18 -2.179 2.314 6.574 0.055 -0.021 0.008 0.0016 0.0005 0.0023 0.0000
H19 1.214 0.162 4.490 -0.028 0.033 -0.014 0.0236 -0.0224 0.0180 0.0008
H20 -0.917 2.665 -0.211 0.083 0.046 0.017 -0.0209 0.0066 -0.0085 0.0008
H21 3.213 3.057 -1.935 -0.020 0.004 0.017 0.0030 0.0017 -0.0162 0.0002
H22 2.965 4.775 0.880 0.053 0.037 0.020 -0.0029 -0.0195 -0.0076 0.0005
H23 8.012 3.384 -1.371 -0.022 0.031 0.013 0.0010 0.0028 -0.0110 0.0000
H24 7.669 4.875 1.558 -0.012 0.008 0.016 -0.0009 0.0003 -0.0004 0.0000
H25 9.360 2.010 1.332 -0.008 0.049 -0.043 0.0045 -0.0050 0.0030 0.0002
H26 1.164 -1.001 -2.558 0.010 0.049 -0.010 -0.0059 -0.0049 0.0103 0.0002
H27 1.612 -2.441 0.443 0.017 0.015 0.014 -0.0022 -0.0003 -0.0003 0.0000
H28 -3.186 -2.027 1.098 -0.003 0.012 0.060 -0.0019 0.0010 -0.0036 0.0001
H29 -1.220 -6.204 -0.219 0.022 -0.011 0.017 -0.0009 -0.0017 0.0022 0.0000
H30 -2.989 -7.840 -4.139 -0.025 0.037 -0.006 0.0038 -0.0379 -0.0084 0.0007
H31 -4.068 -4.678 -5.081 0.009 0.019 -0.020 0.0076 -0.0130 0.0134 0.0002

Sum of the work: 0.0189 hartree. Energy above the relaxed shape: 0.0186 hartree

**CC(=O)C/C=N/C(=O)CS**

atom x y z dx dy dz Fx Fy Fz work
C1 6.108 -1.068 1.060 -0.019 0.002 -0.030 -0.0084 -0.0177 0.0115 0.0001
C2 3.307 -0.595 0.945 -0.017 0.028 -0.044 0.0000 -0.0097 0.0103 0.0004
O3 2.186 0.457 2.640 -0.006 0.007 -0.024 0.0001 0.0047 0.0010 0.0000
C4 1.890 -1.609 -1.327 -0.074 -0.022 0.025 0.0473 0.0265 -0.0291 0.0024
C5 -0.796 -1.286 -1.036 0.033 0.052 0.028 -0.0283 -0.0216 0.0003 0.0010
N6 -2.055 0.339 -2.232 -0.028 -0.063 -0.036 0.0016 0.0219 0.0035 0.0008
C7 -4.637 0.635 -1.740 0.008 0.008 0.041 -0.0144 -0.0256 -0.0198 0.0006
O8 -6.193 -0.691 -2.808 -0.012 0.007 0.015 0.0077 0.0105 0.0084 -0.0001
C9 -5.346 2.711 0.027 -0.022 -0.046 0.041 0.0265 0.0323 -0.0093 0.0012
S10 -4.614 1.924 3.247 -0.013 0.016 0.013 0.0089 -0.0038 0.0093 0.0000
H11 7.025 -0.410 -0.583 0.007 0.029 0.075 0.0099 0.0044 -0.0227 0.0008
H12 6.515 -3.101 1.301 0.027 -0.010 0.035 -0.0049 0.0072 -0.0053 0.0002
H13 6.928 -0.132 2.642 -0.008 -0.047 -0.054 0.0019 0.0089 0.0130 0.0006
H14 2.609 -0.396 -2.971 0.006 0.086 0.001 -0.0104 -0.0187 0.0177 0.0008
H15 2.475 -3.553 -1.662 -0.033 -0.003 0.015 -0.0019 -0.0012 -0.0011 0.0000
H16 -1.725 -2.703 0.131 0.052 -0.055 -0.084 -0.0033 0.0036 0.0078 0.0005
H17 -7.346 3.056 -0.131 0.008 0.008 -0.036 -0.0056 -0.0006 0.0022 0.0001
H18 -4.279 4.503 -0.483 0.064 0.016 0.045 -0.0145 -0.0217 0.0043 0.0005
H19 -2.039 1.935 3.079 0.039 0.009 0.076 -0.0120 0.0005 -0.0019 0.0003

Sum of the work: 0.0102 hartree. Energy above the relaxed shape: 0.0103 hartree